Computed reaction thermochemistry (isolated molecules, 298.15 K, from a machine-learned potential, ±3 kJ/mol)

| reaction | type | reaction enthalpy (kJ/mol) | Gibbs energy of reaction (kJ/mol) |
| --- | --- | --- | --- |
| COC(=O)CC(C)(C)C1CC1 + methane (C) → ethane (CC) + COC(=O)CC(C)C1CC1 | exchange of groups with methane | 14 | 8 |
| COC(=O)CC(C)(C)C=O + hydrogen peroxide (OO) → COC(=O)CC(C)(C)C(=O)O + water (O) | oxidation of the C(=O)-H group with hydrogen peroxide | -369 | -362 |
| COC(=O)CC(C)(C)CN + methane (C) → methylamine (CN) + COC(=O)CC(C)(C)C | exchange of groups with methane | 26 | 15 |
| COC(=O)CC(C)(C)Cl + methane (C) → CC(C)Cl + CCC(=O)OC | exchange of groups with methane | 19 | 6 |
| COC(=O)CC(C)(C)NC(C)=O + water (O) → CC(=O)NC(C)(C)CC(=O)O + methanol (CO) | hydrolysis of the C(=O)-O bond | 22 | 16 |
| COC(=O)CC(C)(C)O → C=C(C)CC(=O)OC + water (O) | loss of water | 67 | 15 |